Electron affinities of radicals (computed, isolated molecules, 298.15 K, ±0.6 kcal/mol):

radical: anion; electron affinity (kcal/mol)
- [CH2]C(=O)C1CC(=O)N(c2ccccc2)C1: [CH2-]C(=O)C1CC(=O)N(c2ccccc2)C1; 57.5
- CC(=O)[C]1CC(=O)N(c2ccccc2)C1: CC(=O)[C-]1CC(=O)N(c2ccccc2)C1; 49.4
- CC(=O)C1[CH]C(=O)N(c2ccccc2)C1: CC(=O)C1[CH-]C(=O)N(c2ccccc2)C1; 51.7
- COc1cccc(C=C[CH]C=O)c1: COc1cccc(C=C[CH-]C=O)c1; 48.6